Calculated reaction enthalpies from bond strengths (isolated molecules, 298.15 K, bond dissociation enthalpies in kJ/mol, ±2 kJ/mol)

CC(=O)CC(O)CC#N + BrBr (bromine) -> N#CCBr + CC(=O)CC(O)Br; broken C-C in CC(=O)CC(O)CC#N 337.7, Br-Br in BrBr (bromine) 192.5; formed C-Br in N#CCBr 242.7, C-Br in CC(=O)CC(O)Br 288.8; ΔH 530.2 - 531.5 = -1.3 kJ/mol